## Computed enthalpies of homolysis of CC(C)OC(=O)CS (isolated molecules, 298.15 K, from a machine-learned potential, ±0.5 kcal/mol)

bond	radicals formed	enthalpy of homolysis (kcal/mol)
C-S	[CH2]C(=O)OC(C)C + [SH]	69.3
C-H	CC(C)OC(=O)[CH]S + [H]	84.1
C-C	CC(C)O[C]=O + [CH2]S	84.8
S-H	CC(C)OC(=O)C[S] + [H]	87.5
C-C	[CH3] + C[CH]OC(=O)CS	90.0
C-O	C[CH]C + [O]C(=O)CS	91.1
C-H	C[C](C)OC(=O)CS + [H]	99.4
C-O	CC(C)[O] + O=[C]CS	100.7
C-H	[CH2]C(C)OC(=O)CS + [H]	102.8